Vibrations, computed (gas phase, harmonic)

O=[N+]([O-])/C=C\[C@@H](O)c1cccs1, C7H7NO3S:

Vibrational wavenumbers, cm⁻¹: 23, 38, 81, 108, 168, 179, 242, 304, 348, 362, 409, 450, 528, 588, 613, 647, 664, 716, 738, 769, 796, 834, 856, 876, 922, 929, 984, 1043, 1062, 1079, 1099, 1187, 1216, 1249, 1284, 1332, 1352, 1394, 1402, 1415, 1476, 1575, 1585, 1707, 3101, 3176, 3220, 3233, 3254, 3258, 3830
Zero-point energy: 357 kJ/mol
Entropy at 298.15 K (vibrations below 60 cm^-1 counted as 60): 441.4 J/(mol K)
Rotational constants (GHz): 1.441, 0.536, 0.450

O=[N+]([O-])c1ccc([C@@H](O)/C=C\B(O)O)cc1, C9H10BNO5:

Vibrational wavenumbers, cm⁻¹: 16, 23, 50, 57, 77, 140, 167, 212, 241, 257, 302, 305, 324, 373, 402, 417, 457, 512, 527, 538, 579, 629, 641, 694, 706, 713, 765, 775, 787, 808, 853, 854, 871, 884, 933, 986, 1002, 1033, 1035, 1042, 1099, 1123, 1133, 1150, 1197, 1220, 1235, 1275, 1303, 1341, 1346, 1366, 1386, 1416, 1447, 1452, 1470, 1532, 1588, 1648, 1657, 1684, 3019, 3122, 3143, 3184, 3191, 3235, 3235, 3680, 3832, 3856
Zero-point energy: 512 kJ/mol
Entropy at 298.15 K (vibrations below 60 cm^-1 counted as 60): 510.9 J/(mol K)
Rotational constants (GHz): 1.177, 0.232, 0.212

OB(O)[C@@H](O)/C=C/c1ccc(F)cc1, C9H10BFO3:

Vibrational wavenumbers, cm⁻¹: 15, 40, 50, 82, 106, 182, 210, 217, 281, 313, 359, 378, 401, 422, 428, 483, 512, 524, 543, 606, 646, 659, 691, 719, 778, 811, 826, 844, 878, 880, 954, 961, 974, 999, 1024, 1033, 1064, 1112, 1132, 1170, 1179, 1226, 1269, 1288, 1292, 1322, 1328, 1342, 1354, 1429, 1445, 1465, 1552, 1637, 1656, 1703, 2989, 3154, 3166, 3181, 3194, 3216, 3216, 3813, 3826, 3858
Zero-point energy: 481 kJ/mol
Entropy at 298.15 K (vibrations below 60 cm^-1 counted as 60): 482.5 J/(mol K)
Rotational constants (GHz): 1.818, 0.246, 0.232

OB(O)[C@@H](O)/C=C\c1ccc(F)cc1, C9H10BFO3:

Vibrational wavenumbers, cm⁻¹: 37, 54, 62, 79, 126, 161, 247, 247, 290, 322, 333, 393, 414, 427, 436, 495, 505, 551, 566, 630, 648, 671, 677, 714, 744, 782, 836, 846, 856, 874, 966, 997, 997, 1017, 1034, 1046, 1058, 1070, 1117, 1180, 1183, 1212, 1251, 1267, 1291, 1321, 1337, 1341, 1426, 1432, 1449, 1459, 1552, 1633, 1656, 1687, 3026, 3141, 3161, 3182, 3204, 3216, 3217, 3803, 3839, 3856
Zero-point energy: 482 kJ/mol
Entropy at 298.15 K (vibrations below 60 cm^-1 counted as 60): 477.8 J/(mol K)
Rotational constants (GHz): 1.420, 0.324, 0.291

OB(O)[C@@H](O)/C=C/c1ccco1, C7H9BO4:

Vibrational wavenumbers, cm⁻¹: 39, 46, 60, 107, 126, 205, 227, 283, 303, 348, 395, 424, 506, 522, 588, 605, 658, 660, 681, 745, 775, 810, 815, 873, 878, 899, 938, 969, 995, 1024, 1031, 1064, 1103, 1130, 1169, 1187, 1224, 1288, 1296, 1298, 1322, 1348, 1426, 1430, 1464, 1534, 1608, 1711, 2990, 3180, 3185, 3257, 3269, 3293, 3815, 3829, 3860
Zero-point energy: 424 kJ/mol
Entropy at 298.15 K (vibrations below 60 cm^-1 counted as 60): 450.7 J/(mol K)
Rotational constants (GHz): 2.183, 0.403, 0.369

OB(O)/C=C/[C@@H](O)CCl, C4H8BClO3:

Vibrational wavenumbers, cm⁻¹: 26, 59, 80, 101, 145, 220, 260, 329, 373, 399, 454, 503, 524, 544, 580, 657, 759, 831, 848, 878, 1013, 1018, 1035, 1041, 1079, 1126, 1183, 1233, 1281, 1292, 1320, 1380, 1382, 1415, 1440, 1476, 1700, 3028, 3093, 3123, 3138, 3165, 3798, 3856, 3893
Zero-point energy: 341 kJ/mol
Entropy at 298.15 K (vibrations below 60 cm^-1 counted as 60): 428.0 J/(mol K)
Rotational constants (GHz): 3.530, 0.452, 0.425